Conformers (calculated, gas phase, atoms numbered as in the SMILES, hydrogens last, machine-learned potential, ±0.1 kcal/mol)

SC/C=C/C1CCC1

{"conformer": "1", "shape": "H9-S1-C2-C3 -57°; S1-C2-C3-C4 117°; C3-C4-C5-C6 127°", "relative_energy_kcal_per_mol": 0.00}
{"conformer": "2", "shape": "H9-S1-C2-C3 69°; S1-C2-C3-C4 116°; C3-C4-C5-C6 129°", "relative_energy_kcal_per_mol": 1.10}
{"conformer": "3", "shape": "H9-S1-C2-C3 56°; S1-C2-C3-C4 -117°; C3-C4-C5-C6 -53°", "relative_energy_kcal_per_mol": 1.94}
{"conformer": "4", "shape": "H9-S1-C2-C3 -62°; S1-C2-C3-C4 -114°; C3-C4-C5-C6 -53°", "relative_energy_kcal_per_mol": 3.09}

SC/C=C\C1CCC1

{"conformer": "1", "shape": "H9-S1-C2-C3 56°; S1-C2-C3-C4 -113°; C3-C4-C5-C6 -128°", "relative_energy_kcal_per_mol": 0.00}
{"conformer": "2", "shape": "H9-S1-C2-C3 56°; S1-C2-C3-C4 -109°; C3-C4-C5-C6 180°", "relative_energy_kcal_per_mol": 0.78}
{"conformer": "3", "shape": "H9-S1-C2-C3 -59°; S1-C2-C3-C4 -105°; C3-C4-C5-C6 -129°", "relative_energy_kcal_per_mol": 0.97}
{"conformer": "4", "shape": "H9-S1-C2-C3 -52°; S1-C2-C3-C4 -83°; C3-C4-C5-C6 117°", "relative_energy_kcal_per_mol": 1.09}
{"conformer": "5", "shape": "H9-S1-C2-C3 57°; S1-C2-C3-C4 -118°; C3-C4-C5-C6 179°", "relative_energy_kcal_per_mol": 2.01}

COC(=O)[C@H]1CC[C@H]1c1ccc(N)cc1

{"conformer": "1", "shape": "C1-O2-C3-O4 -4°; O2-C3-C5-C6 170°; C7-C8-C9-C10 -152°; C11-C12-N13-H27 -28°", "relative_energy_kcal_per_mol": 0.00}
{"conformer": "2", "shape": "C1-O2-C3-O4 -5°; O2-C3-C5-C6 163°; C7-C8-C9-C10 -9°; C11-C12-N13-H27 155°", "relative_energy_kcal_per_mol": 0.66}
{"conformer": "3", "shape": "C1-O2-C3-O4 -5°; O2-C3-C5-C6 -178°; C7-C8-C9-C10 -158°; C11-C12-N13-H27 157°", "relative_energy_kcal_per_mol": 0.99}
{"conformer": "4", "shape": "C1-O2-C3-O4 4°; O2-C3-C5-C6 -36°; C7-C8-C9-C10 -23°; C11-C12-N13-H27 27°", "relative_energy_kcal_per_mol": 1.47}
{"conformer": "5", "shape": "C1-O2-C3-O4 4°; O2-C3-C5-C6 -12°; C7-C8-C9-C10 -172°; C11-C12-N13-H27 -156°", "relative_energy_kcal_per_mol": 1.90}

COC(=O)c1cscc1C1CC1

{"conformer": "1", "shape": "C1-O2-C3-O4 1°; O2-C3-C5-C6 3°; C8-C9-C10-C11 -14°", "relative_energy_kcal_per_mol": 0.00}
{"conformer": "2", "shape": "C1-O2-C3-O4 0°; O2-C3-C5-C6 2°; C8-C9-C10-C11 -19°", "relative_energy_kcal_per_mol": 0.01}
{"conformer": "3", "shape": "C1-O2-C3-O4 -1°; O2-C3-C5-C6 176°; C8-C9-C10-C11 23°", "relative_energy_kcal_per_mol": 0.81}
{"conformer": "4", "shape": "C1-O2-C3-O4 0°; O2-C3-C5-C6 0°; C8-C9-C10-C11 -142°", "relative_energy_kcal_per_mol": 2.57}